## Geometry, computed (gas phase, Å, at the energy minimum)

38
C11H22N4O
H -0.83 1.98 -0.36
H 0.69 3.15 1.83
C 2.82 1.65 -1.45
H -0.27 1.06 2.36
C 2.94 1.29 -2.87
H 3.96 1.23 -3.24
H 1.38 0.01 -2.70
H 0.69 -2.34 1.07
H -2.68 1.18 1.94
H -3.28 -1.23 2.24
H 1.25 0.04 0.71
C -1.31 -3.54 -0.33
C -1.39 -2.03 1.59
C -0.65 0.85 1.35
H 1.01 2.15 -3.44
N 2.07 0.23 -3.42
H -0.12 -0.42 -0.30
C 1.87 1.62 -3.83
H -0.29 -3.34 -0.63
H 3.61 1.37 -0.75
C 0.21 -0.27 0.74
N -1.90 -2.35 0.26
H -2.49 0.28 0.44
H -1.30 -4.40 0.36
N 1.76 2.22 -1.02
H -1.92 -0.79 3.24
C 0.53 2.94 0.78
H -2.90 -2.48 0.33
H -1.43 -2.92 2.24
H 2.13 1.83 -4.86
O 1.80 2.39 0.36
H 0.37 3.87 0.23
C -2.23 -0.92 2.21
C -2.10 0.40 1.45
N -0.61 2.11 0.62
H -1.87 -3.82 -1.22
C 0.07 -1.57 1.51
H 0.43 -1.43 2.54

Structure: CN[C@H]1CC[C@@H](NCO/N=C/[C@@H]2CN2)CC1

38
C11H22N4O
H -2.99 -0.12 1.39
C 0.29 -0.31 -0.12
C 2.48 -1.45 -1.70
C 0.18 -0.39 -1.65
C -2.74 1.97 0.87
H -4.89 2.02 2.59
H 2.08 -2.44 -1.97
H -2.64 2.96 1.30
H 0.74 -2.39 0.19
C 2.58 -1.38 -0.18
N -2.44 1.89 -0.37
H 4.12 -0.09 -0.36
H -0.70 -0.36 0.32
N -0.62 0.66 -2.26
N 3.28 -0.16 0.20
H 3.13 -2.27 0.18
H -2.49 1.36 -2.76
H 4.34 0.71 1.77
H 1.48 -0.47 -3.35
C 1.57 -0.36 -2.27
H -4.96 0.21 2.85
H -2.78 0.30 3.67
C -4.36 1.08 2.63
H -2.35 -0.42 -2.56
H -0.30 -1.34 -1.91
H 1.23 -1.36 1.51
C 3.65 -0.11 1.60
H -0.31 1.58 -1.98
O -2.61 0.59 -0.86
H 4.12 -1.04 1.96
C 1.18 -1.42 0.42
C -3.18 0.88 1.75
H 0.72 0.66 0.14
N -3.01 1.16 3.19
H 3.47 -1.39 -2.14
C -2.03 0.55 -2.19
H 2.77 0.07 2.22
H 2.02 0.62 -2.08

Structure: CN[C@H]1CC[C@@H](NCO/N=C\[C@@H]2CN2)CC1

38
C11H22N4O
H 3.58 -1.72 -4.15
C -3.62 1.67 2.86
H 0.95 0.67 3.54
H -3.02 -0.44 2.56
C 1.02 1.14 -0.90
H 2.55 -3.07 -3.66
C -2.65 0.57 2.73
H 1.26 -0.89 2.73
H -5.18 0.45 3.86
H 2.81 -0.25 -2.44
H 0.69 1.69 1.51
H -5.14 2.43 1.71
O -0.65 -0.33 2.71
C 0.74 0.06 2.66
H 2.02 1.58 -0.83
H 2.86 -0.64 0.08
H 1.72 -1.79 0.77
H 0.30 1.95 -0.75
H 2.34 -2.49 -1.51
C 0.81 0.50 -2.26
C 1.84 -1.04 -0.00
H 0.94 1.25 -3.05
H 2.40 -2.42 -5.28
N 1.52 -1.25 -3.79
C 1.63 -1.67 -1.37
H 1.42 -0.51 -4.47
H -0.20 0.12 -2.35
N 1.13 0.78 1.50
N -4.84 1.52 2.03
C 1.78 -0.65 -2.49
C -4.94 1.44 3.49
H 0.63 -2.11 -1.44
H -0.15 -0.28 0.19
N -1.41 0.83 2.82
H -5.39 2.26 4.03
C 0.87 0.12 0.22
H -3.19 2.66 2.96
C 2.57 -2.15 -4.24

Structure: CN[C@H]1CC[C@H](NCO/N=C/[C@@H]2CN2)CC1

29
C8H16ClNO2S
H 3.72 -1.37 -0.52
H 2.11 -0.67 0.89
H 1.46 0.65 -1.09
C -2.20 2.09 2.12
H -1.30 2.05 2.71
O -3.78 0.55 0.73
C 3.46 -1.01 -1.51
C 0.10 0.00 1.23
H 0.06 -0.33 2.27
H -0.54 -1.58 -1.63
C -1.27 -0.16 0.59
Cl -1.00 2.03 -1.07
N 2.05 -1.27 -1.78
C 1.12 -0.81 0.44
H 1.88 -1.12 -2.77
H 0.38 1.06 1.23
H -1.54 -1.23 0.60
O -2.67 -0.36 2.76
C -0.25 -0.52 -1.64
H -3.04 2.40 2.74
H -2.29 0.11 -1.28
C 1.15 -0.41 -1.03
H -0.24 -0.19 -2.67
H 4.06 -1.57 -2.22
C -1.30 0.26 -0.87
H 0.88 -1.87 0.50
S -2.63 0.47 1.59
H 3.72 0.05 -1.57
H -2.10 2.75 1.26

Structure: CN[C@@H]1CC[C@@H](S(C)(=O)=O)[C@@H](Cl)C1

29
C8H16ClNO2S
H -1.61 -1.48 0.91
H 2.10 1.10 -1.08
C -0.32 3.93 1.05
H -0.51 -1.56 -1.33
H 2.03 -1.01 0.26
H -1.50 -3.69 0.60
C 0.10 -1.65 -0.41
H -1.33 -3.79 -1.15
H -0.06 -1.09 1.65
C -0.80 -3.90 -0.20
H 1.96 -1.35 -1.47
C -0.65 -0.99 0.74
H 0.40 3.75 1.85
S 0.12 2.95 -0.35
H 0.99 1.30 1.11
C -0.91 0.49 0.47
Cl -1.79 1.15 1.89
C 1.41 -0.90 -0.63
H -0.23 4.95 0.69
H -1.58 0.63 -0.38
O -0.98 2.93 -1.27
N 0.37 -3.04 -0.10
H -0.49 -4.94 -0.10
C 0.38 1.25 0.20
C 1.16 0.57 -0.93
H 1.09 -3.38 -0.73
H 0.59 0.67 -1.86
O 1.41 3.42 -0.79
H -1.33 3.70 1.36

Structure: CN[C@@H]1CC[C@@H](S(C)(=O)=O)[C@H](Cl)C1

17
C6H8OS2
S -1.78 0.31 1.47
C 0.14 0.76 -1.32
H -0.50 1.63 -1.36
H -0.25 0.49 3.23
C -0.23 -0.07 2.30
H -1.59 -1.75 0.29
O -1.69 1.73 1.05
H -2.38 -0.47 -0.64
C -1.51 -0.71 -0.02
C 2.07 -0.49 -1.61
H 0.59 0.26 1.67
H -0.17 -1.14 2.50
H 3.06 -0.81 -1.90
H 1.96 1.54 -2.33
C -0.24 -0.41 -0.73
S 1.03 -1.58 -0.79
C 1.47 0.71 -1.82

Structure: C[S@@](=O)Cc1cccs1